# Reaction thermochemistry (calculated, gas phase, 298.15 K, machine-learned potential, ±3 kJ/mol)

| reaction | ΔH (kJ/mol) | ΔG (kJ/mol) |
| --- | --- | --- |
| CSC1CC(C2CC2)CCC1=O + methylamine, CN -> CN=C1CCC(C2CC2)CC1SC + water, O | 5 | 10 |
| CSC1CC(C2CC2)CCC1=O + chlorine, ClCl -> CSC1C(=O)CCC(C2CC2)C1Cl + hydrogen chloride, Cl | -127 | -123 |
| CSC1CC(C2CC2)CCC1=O + water, O -> CSC1CC(C2CC2)CCC1(O)O | -30 | 22 |
| CSC1CC(C2CC2)CCC1=O + hydrogen, [H][H] -> CSC1CC(C(C)C)CCC1=O | -148 | -115 |